Bond dissociation enthalpies, computed (isolated molecules, 298.15 K, some bonds left out, machine-learned potential, ±0.02 eV):

**CN(CN)c1nc(NC(=O)N(C)c2nnsn2)nc(C#N)c1N**

bond  radicals formed                                      bond dissociation enthalpy (eV)
C-N   [CH3] + CN(C(=O)Nc1nc(C#N)c(N)c([N]CN)n1)c1nnsn1     3.094
C-N   C[N]c1nc(NC(=O)N(C)c2nnsn2)nc(C#N)c1N + [CH2]N       2.868
C-N   [CH2]N(C)c1nc(NC(=O)N(C)c2nnsn2)nc(C#N)c1N + [NH2]   3.536
C-N   C[N]CN + CN(C(=O)Nc1n[c]c(N)c(C#N)n1)c1nnsn1         4.300
C-N   CN(CN)c1n[c]nc(C#N)c1N + CN(C([NH])=O)c1nnsn1        4.765
C-N   CN(CN)c1nc([NH])nc(C#N)c1N + CN([C]=O)c1nnsn1        3.669
C-N   CN(CN)c1nc(N[C]=O)nc(C#N)c1N + C[N]c1nnsn1           3.642
C-N   CN(CN)c1nc(NC(=O)[N]c2nnsn2)nc(C#N)c1N + [CH3]       3.685
C-N   C[N]C(=O)Nc1nc(C#N)c(N)c(N(C)CN)n1 + [c]1nnsn1       4.697
C-C   CN(CN)c1nc(NC(=O)N(C)c2nnsn2)n[c]c1N + [C]#N         5.594
C-N   CN(CN)c1[c]c(C#N)nc(NC(=O)N(C)c2nnsn2)n1 + [NH2]     4.547
C-H   [CH2]N(CN)c1nc(NC(=O)N(C)c2nnsn2)nc(C#N)c1N + [H]    3.891
C-H   CN([CH]N)c1nc(NC(=O)N(C)c2nnsn2)nc(C#N)c1N + [H]     3.969
N-H   CN(C[NH])c1nc(NC(=O)N(C)c2nnsn2)nc(C#N)c1N + [H]     4.494
N-H   CN(CN)c1nc([N]C(=O)N(C)c2nnsn2)nc(C#N)c1N + [H]      4.181
C-H   [CH2]N(C(=O)Nc1nc(C#N)c(N)c(N(C)CN)n1)c1nnsn1 + [H]  4.183
N-H   CN(CN)c1nc(NC(=O)N(C)c2nnsn2)nc(C#N)c1[NH] + [H]     3.695

**CN(CN)c1nncs1**

bond  radicals formed           bond dissociation enthalpy (eV)
C-N   [CH3] + NC[N]c1nncs1      3.244
C-N   C[N]c1nncs1 + [CH2]N      3.096
C-N   [CH2]N(C)c1nncs1 + [NH2]  3.519
C-N   C[N]CN + [c]1nncs1        4.448
C-H   [CH2]N(CN)c1nncs1 + [H]   3.957
C-H   CN([CH]N)c1nncs1 + [H]    4.037
N-H   CN(C[NH])c1nncs1 + [H]    4.445
C-H   CN(CN)c1nn[c]s1 + [H]     4.906

**CN(CNC(=O)c1ncno1)C(=O)c1conn1**

bond  radicals formed                           bond dissociation enthalpy (eV)
C-N   [CH3] + O=C([N]CNC(=O)c1ncno1)c1conn1     4.048
C-N   C[N]C(=O)c1conn1 + [CH2]NC(=O)c1ncno1     3.729
C-N   [CH2]N(C)C(=O)c1conn1 + [NH]C(=O)c1ncno1  4.218
C-N   CN(C[NH])C(=O)c1conn1 + O=[C]c1ncno1      4.578
C-C   CN(CN[C]=O)C(=O)c1conn1 + [c]1ncno1       4.620
C-N   C[N]CNC(=O)c1ncno1 + O=[C]c1conn1         4.116
C-C   CN([C]=O)CNC(=O)c1ncno1 + [c]1conn1       4.731
C-H   [CH2]N(CNC(=O)c1ncno1)C(=O)c1conn1 + [H]  4.079
C-H   CN([CH]NC(=O)c1ncno1)C(=O)c1conn1 + [H]   4.177
N-H   CN(C[N]C(=O)c1ncno1)C(=O)c1conn1 + [H]    4.985
C-H   CN(CNC(=O)c1n[c]no1)C(=O)c1conn1 + [H]    5.185

**CN(CNO)c1nnoc1S**

bond  radicals formed            bond dissociation enthalpy (eV)
C-N   [CH2]N(C)c1nnoc1S + [NH]O  2.893
N-O   CN(C[NH])c1nnoc1S + [OH]   2.783
C-N   C[N]CNO + Sc1[c]nno1       4.650
C-H   [CH2]N(CNO)c1nnoc1S + [H]  4.086
C-H   CN([CH]NO)c1nnoc1S + [H]   4.246
N-H   CN(C[N]O)c1nnoc1S + [H]    3.659
O-H   CN(CN[O])c1nnoc1S + [H]    3.298
S-H   CN(CNO)c1nnoc1[S] + [H]    2.956

**CN(CNc1nnon1)CC(C)(C)C**

bond  radicals formed                   bond dissociation enthalpy (eV)
C-N   [CH3] + CC(C)(C)C[N]CNc1nnon1     3.304
C-N   C[N]CC(C)(C)C + [CH2]Nc1nnon1     3.144
C-N   CN(C[NH])CC(C)(C)C + [c]1nnon1    5.039
C-N   C[N]CNc1nnon1 + [CH2]C(C)(C)C     3.430
C-C   [CH2]N(C)CNc1nnon1 + C[C](C)C     3.370
C-C   C[C](C)CN(C)CNc1nnon1 + [CH3]     3.720
C-H   [CH2]N(CNc1nnon1)CC(C)(C)C + [H]  3.951
C-H   CN([CH]Nc1nnon1)CC(C)(C)C + [H]   3.938
C-H   CN([CH]C(C)(C)C)CNc1nnon1 + [H]   4.143
C-H   [CH2]C(C)(C)CN(C)CNc1nnon1 + [H]  4.429

**CN(CO)C1CCCC1**

bond  radicals formed          bond dissociation enthalpy (eV)
C-N   [CH3] + OC[N]C1CCCC1     3.382
C-N   C[N]C1CCCC1 + [CH2]O     3.459
C-O   [CH2]N(C)C1CCCC1 + [OH]  3.923
C-N   C[N]CO + [CH]1CCCC1      3.332
C-H   [CH2]N(CO)C1CCCC1 + [H]  4.021
C-H   CN([CH]O)C1CCCC1 + [H]   4.130
O-H   CN(C[O])C1CCCC1 + [H]    4.543
C-H   CN(CO)[C]1CCCC1 + [H]    3.872
C-H   CN(CO)C1[CH]CCC1 + [H]   4.219
C-H   CN(CO)C1C[CH]CC1 + [H]   4.165

**CN(CO)c1cnc[nH]1**

bond  radicals formed             bond dissociation enthalpy (eV)
C-N   [CH3] + OC[N]c1cnc[nH]1     2.777
C-N   C[N]c1cnc[nH]1 + [CH2]O     2.860
C-O   [CH2]N(C)c1cnc[nH]1 + [OH]  4.049
C-N   C[N]CO + [c]1cnc[nH]1       4.496
C-H   [CH2]N(CO)c1cnc[nH]1 + [H]  4.050
C-H   CN([CH]O)c1cnc[nH]1 + [H]   4.092
C-H   CN(CO)c1[c]nc[nH]1 + [H]    5.099
C-H   CN(CO)c1cn[c][nH]1 + [H]    5.042
N-H   CN(CO)C1=CN=C[N]1 + [H]     3.463